# Geometry and vibrations (computed, isolated molecules, Å, at the energy minimum)

## CO[C@H]1C[C@@H](SC)C(=O)O1, C6H10O3S

Frequencies (harmonic, cm-1): 48, 64, 77, 121, 168, 192, 206, 238, 279, 350, 429, 487, 547, 583, 695, 723, 754, 788, 874, 905, 985, 988, 999, 1039, 1070, 1081, 1158, 1168, 1187, 1199, 1229, 1265, 1278, 1337, 1365, 1394, 1413, 1474, 1483, 1491, 1496, 1500, 1522, 1854, 3024, 3046, 3056, 3087, 3100, 3106, 3138, 3150, 3154, 3161
Zero-point energy: 100.8 kcal/mol
Entropy at 298.15 K (vibrations below 60 cm^-1 counted as 60): 431.5 J/(mol K)
Rotational constants (GHz): 1.661, 0.918, 0.800

20
C6H10O3S
H 2.0266 -0.2500 2.6225
C 0.3408 -0.9659 -1.4690
H -1.1922 2.8334 -1.5730
O 0.8524 -0.9550 -2.5458
H 2.5098 0.4666 1.0662
C -1.1405 -0.8678 -1.1289
C 0.2569 -0.9214 0.8442
H -1.6430 -1.6807 -1.6507
H -1.7996 -0.2873 0.8790
H 0.5783 -1.6972 1.5420
O 1.0663 -1.0970 -0.3247
H 1.8160 1.4933 2.3434
C 1.7865 0.5136 1.8787
H 0.2120 1.7605 -1.6954
C -1.1928 -1.0428 0.3890
O 0.4628 0.3332 1.3924
S -1.9045 0.6148 -1.8179
H -1.5815 -2.0252 0.6478
C -0.7692 1.8882 -1.2416
H -0.6853 1.8866 -0.1583

## CO[C@H]1C[C@H](SC)OC1=O, C6H10O3S

Frequencies (harmonic, cm-1): 56, 71, 99, 127, 161, 182, 191, 246, 297, 326, 386, 442, 531, 604, 688, 730, 749, 760, 822, 956, 983, 985, 999, 1036, 1044, 1089, 1169, 1175, 1189, 1206, 1252, 1280, 1307, 1332, 1350, 1365, 1397, 1475, 1481, 1493, 1496, 1498, 1526, 1856, 3002, 3015, 3053, 3078, 3106, 3111, 3145, 3146, 3156, 3161
Zero-point energy: 100.6 kcal/mol
Entropy at 298.15 K (vibrations below 60 cm^-1 counted as 60): 431.4 J/(mol K)
Rotational constants (GHz): 2.397, 0.698, 0.613

20
C6H10O3S
C 0.2585 1.0848 -0.5522
H 1.0358 -0.8963 -0.7266
C 1.0911 -0.0759 -0.0003
H 0.7476 0.2025 2.0804
H -3.3017 0.2676 -0.8729
H -1.6470 0.3360 1.8035
H 2.8937 1.0703 -1.5978
C -1.0760 -0.0236 0.9518
C 3.2305 0.3048 -0.9012
S -1.9409 -1.4058 0.1858
H 4.2382 0.5274 -0.5651
C -3.4870 -0.5695 -0.2064
H 0.4481 -1.4695 1.5658
H -3.9762 -0.2269 0.7027
O 2.4167 0.2744 0.2634
O 0.5746 1.9024 -1.3629
H 3.2209 -0.6705 -1.3956
H -4.1235 -1.2969 -0.7029
O -0.9609 1.0902 0.0504
C 0.3575 -0.4255 1.2801